## Conformers (computed, isolated molecules, atoms numbered as in the SMILES, hydrogens last, from a machine-learned potential, ±0.004 eV)

### CS(=O)(=O)[C@H](Cl)C(=O)N[C@H]1[C@@H](C(F)F)OC[C@H]1C(F)(F)F

conformer: shape | energy above the lowest (eV)
1: C1-S2-C5-Cl6 -179°; S2-C5-C7-O8 -88°; C5-C7-N9-C10 -174°; C7-N9-C10-C11 119°; C10-C11-C12-F13 -54° | 0.000
2: C1-S2-C5-Cl6 -61°; S2-C5-C7-O8 -108°; C5-C7-N9-C10 -176°; C7-N9-C10-C11 145°; C10-C11-C12-F13 -177° | 0.178
3: C1-S2-C5-Cl6 -167°; S2-C5-C7-O8 -73°; C5-C7-N9-C10 -176°; C7-N9-C10-C11 151°; C10-C11-C12-F13 63° | 0.216
4: C1-S2-C5-Cl6 -55°; S2-C5-C7-O8 143°; C5-C7-N9-C10 -172°; C7-N9-C10-C11 86°; C10-C11-C12-F13 -174°; hydrogen bond N9-H···O4 2.00 Å | 0.228

### CS(=O)(=O)[C@H](Cl)C(=O)N[C@@H]1[C@H](C(F)F)OC[C@H]1C(F)(F)F

1: C1-S2-C5-Cl6 -165°; S2-C5-C7-O8 -80°; C5-C7-N9-C10 -162°; C7-N9-C10-C11 -162°; C10-C11-C12-F13 57° | 0.000
2: C1-S2-C5-Cl6 -162°; S2-C5-C7-O8 -74°; C5-C7-N9-C10 -165°; C7-N9-C10-C11 -179°; C10-C11-C12-F13 -62° | 0.010
3: C1-S2-C5-Cl6 -177°; S2-C5-C7-O8 -90°; C5-C7-N9-C10 -175°; C7-N9-C10-C11 -132°; C10-C11-C12-F13 -43° | 0.013
4: C1-S2-C5-Cl6 -171°; S2-C5-C7-O8 -78°; C5-C7-N9-C10 -174°; C7-N9-C10-C11 82°; C10-C11-C12-F13 52° | 0.020
5: C1-S2-C5-Cl6 -63°; S2-C5-C7-O8 -123°; C5-C7-N9-C10 -170°; C7-N9-C10-C11 -159°; C10-C11-C12-F13 57°; hydrogen bond N9-H···O3 2.12 Å | 0.039

### CS(=O)(=O)C(F)(F)[C@H](c1nnn[nH]1)c1ncno1

1: C1-S2-C5-F6 66°; S2-C5-C8-C9 84°; C5-C8-C9-N10 115°; C5-C8-C14-N15 102°; hydrogen bond N13-H···O4 2.11 Å | 0.000
2: C1-S2-C5-F6 51°; S2-C5-C8-C9 -179°; C5-C8-C9-N10 94°; C5-C8-C14-N15 77° | 0.012
3: C1-S2-C5-F6 67°; S2-C5-C8-C9 -63°; C5-C8-C9-N10 109°; C5-C8-C14-N15 82° | 0.076
4: C1-S2-C5-F6 -63°; S2-C5-C8-C9 -178°; C5-C8-C9-N10 102°; C5-C8-C14-N15 -115° | 0.100

### CS(=O)(=O)C(F)(F)[C@@H]1CC[C@H](C#Cc2ccnnc2)CC1

1: C1-S2-C5-F6 -47°; S2-C5-C8-C9 74°; C5 on C8 equatorial; C12 on C11 axial | 0.000
2: C1-S2-C5-F6 -68°; S2-C5-C8-C9 -173°; C5 on C8 equatorial; C12 on C11 axial | 0.038
3: C1-S2-C5-F6 46°; S2-C5-C8-C9 -174°; C5 on C8 axial; C12 on C11 equatorial | 0.129
4: C1-S2-C5-F6 42°; S2-C5-C8-C9 -76°; C5 on C8 equatorial; C12 on C11 axial | 0.194
5: C1-S2-C5-F6 -155°; S2-C5-C8-C9 -161°; C5 on C8 equatorial; C12 on C11 axial | 0.201

### CS(=O)(=O)C(F)(F)[C@H]1CCC[C@H](OCc2cnccn2)[C@H]1C(F)F

1: C1-S2-C5-F6 44°; S2-C5-C8-C9 47°; C11-C12-O13-C14 82°; C12-O13-C14-C15 179°; O13-C14-C15-C16 3°; C5 on C8 axial; O13 on C12 equatorial; C22 on C21 equatorial | 0.000
2: C1-S2-C5-F6 -71°; S2-C5-C8-C9 53°; C11-C12-O13-C14 81°; C12-O13-C14-C15 71°; O13-C14-C15-C16 44°; C5 on C8 axial; O13 on C12 equatorial; C22 on C21 equatorial | 0.065
3: C1-S2-C5-F6 -37°; S2-C5-C8-C9 -36°; C11-C12-O13-C14 177°; C12-O13-C14-C15 -52°; O13-C14-C15-C16 -67°; C5 on C8 equatorial; O13 on C12 axial; C22 on C21 axial | 0.098
4: C1-S2-C5-F6 40°; S2-C5-C8-C9 166°; C11-C12-O13-C14 153°; C12-O13-C14-C15 157°; O13-C14-C15-C16 -88°; C5 on C8 equatorial; O13 on C12 axial; C22 on C21 axial | 0.107
5: C1-S2-C5-F6 -128°; S2-C5-C8-C9 -50°; C11-C12-O13-C14 154°; C12-O13-C14-C15 176°; O13-C14-C15-C16 -5°; C5 on C8 equatorial; O13 on C12 axial; C22 on C21 axial | 0.171

### CS(=O)(=O)C(F)(F)[C@H]1CCC[C@H](OCc2cnccn2)[C@@H]1C(F)F

1: C1-S2-C5-F6 67°; S2-C5-C8-C9 175°; C11-C12-O13-C14 153°; C12-O13-C14-C15 175°; O13-C14-C15-C16 -2°; C5 on C8 axial; O13 on C12 equatorial; C22 on C21 axial | 0.000
2: C1-S2-C5-F6 -70°; S2-C5-C8-C9 55°; C11-C12-O13-C14 86°; C12-O13-C14-C15 -173°; O13-C14-C15-C16 4° | 0.097
3: C1-S2-C5-F6 44°; S2-C5-C8-C9 54°; C11-C12-O13-C14 98°; C12-O13-C14-C15 74°; O13-C14-C15-C16 35°; C5 on C8 axial; O13 on C12 equatorial; C22 on C21 axial | 0.099
4: C1-S2-C5-F6 -71°; S2-C5-C8-C9 56°; C11-C12-O13-C14 68°; C12-O13-C14-C15 172°; O13-C14-C15-C16 0° | 0.104
5: C1-S2-C5-F6 177°; S2-C5-C8-C9 52°; C11-C12-O13-C14 117°; C12-O13-C14-C15 -70°; O13-C14-C15-C16 -75°; C5 on C8 equatorial; O13 on C12 axial; C22 on C21 equatorial | 0.165